# Acidities, calculated (gas phase, 298.15 K, ±0.5 kcal/mol)

## NCC(=O)COS(=O)(=O)O

ion formed              atom  deprotonation enthalpy (kcal/mol)
NCC(=O)COS(=O)(=O)[O-]  O     307.8

## CCC(=O)ON=CC(=O)OC

ion formed              atom  deprotonation enthalpy (kcal/mol)
C[CH-]C(=O)ON=CC(=O)OC  C     359.4

## COC(=O)COC(=O)OCc1ccc(C#N)cc1

ion formed                         atom  deprotonation enthalpy (kcal/mol)
COC(=O)[CH-]OC(=O)OCc1ccc(C#N)cc1  C     356.1